Enthalpies of homolysis of CC(=O)Nc1ccc(C(C)C)nc1 (calculated, isolated molecules, 298.15 K, ±2 kJ/mol)

| bond | radicals formed | enthalpy of homolysis (kJ/mol) |
| --- | --- | --- |
| C-H | CC(=O)Nc1[c]cc(C(C)C)nc1 + [H] | 474 |
| C-H | CC(=O)Nc1c[c]c(C(C)C)nc1 + [H] | 471 |
| C-N | CC([NH])=O + CC(C)c1cc[c]cn1 | 461 |
| C-H | CC(=O)Nc1[c]nc(C(C)C)cc1 + [H] | 440 |
| C-H | [CH2]C(C)c1ccc(NC(C)=O)cn1 + [H] | 429 |
| C-C | CC(=O)Nc1cc[c]nc1 + C[CH]C | 414 |
| C-H | [CH2]C(=O)Nc1ccc(C(C)C)nc1 + [H] | 410 |
| N-H | CC(=O)[N]c1ccc(C(C)C)nc1 + [H] | 402 |
| C-C | [CH3] + CC(C)c1ccc(N[C]=O)cn1 | 369 |
| C-H | C[C](C)c1ccc(NC(C)=O)cn1 + [H] | 360 |
| C-N | C[C]=O + CC(C)c1ccc([NH])cn1 | 346 |
| C-C | C[CH]c1ccc(NC(C)=O)cn1 + [CH3] | 320 |